# Computed bond strengths of CCC1CCCCC1O (isolated molecules, 298.15 K, ±0.5 kcal/mol)

bond: radicals formed; bond dissociation enthalpy (kcal/mol)
O-H: CCC1CCCCC1[O] + [H] (hydrogen atom); 105.2
C-H: [CH2]CC1CCCCC1O + [H] (hydrogen atom); 101.1
C-H: CCC1CCC[CH]C1O + [H] (hydrogen atom); 99.9
C-H: CCC1C[CH]CCC1O + [H] (hydrogen atom); 99.3
C-H: CCC1CC[CH]CC1O + [H] (hydrogen atom); 99.2
C-H: C[CH]C1CCCCC1O + [H] (hydrogen atom); 99.0
C-H: CCC1[CH]CCCC1O + [H] (hydrogen atom); 98.8
C-H: CC[C]1CCCCC1O + [H] (hydrogen atom); 98.1
C-O: CCC1[CH]CCCC1 + [OH] (hydroxyl radical); 95.6
C-H: CCC1CCCC[C]1O + [H] (hydrogen atom); 94.3
C-C: [CH3] (methyl radical) + [CH2]C1CCCCC1O; 89.0
C-C: [CH2]C (ethyl radical) + OC1[CH]CCCC1; 88.0